Calculated positions (bohr), displacements from the relaxed shape (bohr), forces (hartree/bohr, ±0.00018) and work on the way back, half of force times distance (hartree), distorted molecules. Atoms in the order of the SMILES, hydrogens last

**C[Si](C)(C)[C@H]1C=C[C@H](CO)C=C1**

Positions:
C1 -0.167 -4.376 4.460
Si2 0.541 -1.106 3.375
C3 -2.425 0.676 3.579
C4 3.422 -0.240 5.334
C5 1.786 -1.065 -0.164
C6 -0.667 -2.254 -1.720
C7 -1.807 -0.813 -3.145
C8 -1.388 1.865 -3.254
C9 -1.146 2.845 -6.235
O10 0.517 1.539 -7.801
C11 1.079 3.207 -2.407
C12 2.502 1.476 -0.773
H13 -2.182 -5.293 3.330
H14 0.992 -5.909 3.969
H15 -0.795 -4.470 6.195
H16 -1.703 2.885 3.169
H17 -2.957 0.986 5.548
H18 -3.774 0.316 2.310
H19 2.648 -0.121 7.288
H20 4.711 -1.262 4.971
H21 3.839 1.845 4.945
H22 2.972 -2.532 -0.069
H23 -1.033 -4.029 -1.842
H24 -3.713 -1.624 -4.188
H25 -3.124 3.228 -2.643
H26 -1.065 4.879 -6.700
H27 -3.352 2.198 -7.105
H28 0.681 -0.150 -6.991
H29 1.803 4.486 -2.876
H30 4.147 2.053 -0.064

Displacements:
C1 0.171 0.159 0.223
Si2 0.042 0.120 0.045
C3 -0.118 -0.205 -0.065
C4 0.274 -0.169 -0.024
C5 0.210 0.138 -0.062
C6 -0.162 -0.102 0.038
C7 0.081 -0.165 0.096
C8 0.032 -0.276 0.283
C9 0.322 -0.006 0.103
O10 0.007 -0.163 -0.080
C11 0.045 0.297 -0.072
C12 0.111 0.074 0.064
H13 -0.238 -0.059 0.177
H14 -0.256 -0.091 0.044
H15 0.043 0.166 -0.040
H16 0.127 0.065 0.039
H17 0.053 0.098 -0.035
H18 0.063 0.064 -0.104
H19 0.028 0.015 -0.062
H20 -0.124 -0.028 -0.149
H21 0.192 -0.031 0.040
H22 -0.219 -0.033 0.118
H23 -0.086 0.121 -0.174
H24 -0.288 -0.174 0.149
H25 -0.144 0.040 0.013
H26 0.156 -0.004 -0.143
H27 -0.041 -0.141 0.028
H28 0.008 -0.142 0.138
H29 0.071 -0.297 -0.094
H30 -0.013 -0.031 0.001

Forces:
C1 -0.0582 -0.0184 -0.1287
Si2 0.0216 -0.0199 -0.0194
C3 0.0867 0.0991 0.0502
C4 -0.2107 0.1921 0.0479
C5 -0.1302 -0.0074 0.0198
C6 0.1432 0.0497 0.0916
C7 -0.1322 0.0541 -0.0920
C8 0.0021 0.1534 -0.0685
C9 -0.1122 -0.0421 -0.0272
O10 0.0200 -0.0269 0.0269
C11 -0.1556 -0.4712 0.2161
C12 -0.0795 0.0510 -0.0890
H13 0.0517 0.0343 0.0260
H14 0.0288 -0.0156 0.0008
H15 -0.0241 -0.0040 0.0986
H16 -0.0187 -0.0529 0.0022
H17 -0.0117 -0.0109 -0.0026
H18 -0.0550 -0.0187 -0.0429
H19 0.0173 -0.0123 -0.0075
H20 0.1781 -0.1404 -0.0385
H21 0.0025 -0.0284 0.0009
H22 0.0650 -0.0454 -0.0029
H23 -0.0149 -0.1171 0.0105
H24 0.0514 0.0259 0.0188
H25 0.0333 -0.0395 -0.0081
H26 0.0069 -0.0096 0.0169
H27 0.0501 0.0225 0.0224
H28 0.0010 0.0230 -0.0171
H29 0.1738 0.3510 -0.1305
H30 0.0696 0.0246 0.0252

Work:
C1 0.0208
Si2 0.0012
C3 0.0169
C4 0.0457
C5 0.0148
C6 0.0124
C7 0.0142
C8 0.0308
C9 0.0193
O10 -0.0012
C11 0.0813
C12 0.0054
H13 0.0049
H14 0.0030
H15 0.0028
H16 0.0029
H17 0.0008
H18 0.0001
H19 -0.0004
H20 0.0062
H21 -0.0007
H22 0.0065
H23 0.0074
H24 0.0083
H25 0.0032
H26 0.0007
H27 0.0023
H28 0.0028
H29 0.0398
H30 0.0008

Sum of the work: 0.3529 hartree. Energy above the relaxed shape: 0.3399 hartree

**O=C(O)[C@H]1C=C[C@H](c2ccncc2)C=C1**

Positions:
O1 -7.175 4.133 -1.368
C2 -5.860 3.942 0.438
O3 -6.069 5.742 2.494
C4 -3.985 2.006 1.242
C5 -3.969 -0.093 -0.739
C6 -1.710 -0.875 -2.013
C7 0.802 0.356 -1.486
C8 2.783 -1.519 -0.934
C9 2.513 -3.158 1.380
C10 4.128 -4.777 1.806
N11 6.257 -5.413 0.238
C12 6.584 -3.938 -1.645
C13 4.733 -1.958 -2.305
C14 0.702 2.411 0.633
C15 -1.409 3.174 1.867
H16 -7.135 6.987 1.709
H17 -4.909 1.156 3.040
H18 -5.688 -1.003 -1.146
H19 -1.793 -2.362 -3.442
H20 1.356 1.148 -3.241
H21 0.836 -2.835 2.575
H22 3.989 -6.156 3.523
H23 8.151 -4.300 -2.817
H24 5.101 -0.985 -3.945
H25 2.387 3.305 1.169
H26 -1.156 4.485 3.227

Displacements:
O1 -0.149 0.033 0.045
C2 -0.030 -0.058 -0.075
O3 -0.034 -0.007 0.135
C4 -0.027 0.060 0.015
C5 -0.105 -0.039 0.030
C6 0.042 -0.147 -0.056
C7 0.010 -0.076 -0.018
C8 0.063 0.068 -0.107
C9 0.071 -0.068 0.063
C10 -0.116 0.145 -0.027
N11 -0.015 -0.060 -0.150
C12 0.059 -0.031 0.016
C13 -0.087 0.064 0.033
C14 0.012 0.012 0.059
C15 0.002 0.099 0.082
H16 0.112 0.011 -0.060
H17 -0.204 0.014 0.053
H18 -0.055 -0.051 0.112
H19 0.027 -0.162 -0.065
H20 -0.083 -0.189 -0.028
H21 -0.004 0.001 0.012
H22 -0.072 -0.047 0.034
H23 -0.019 -0.030 0.001
H24 -0.037 -0.070 0.084
H25 -0.078 0.023 0.088
H26 0.183 -0.019 -0.016

Forces:
O1 0.0022 -0.0046 -0.0107
C2 -0.0075 0.0398 0.0542
O3 0.0038 -0.0239 -0.0394
C4 -0.0046 -0.0304 0.0119
C5 0.0977 -0.0079 -0.0245
C6 -0.0691 0.0268 0.0460
C7 -0.0178 0.0160 0.0216
C8 -0.0585 -0.0287 0.0893
C9 -0.1186 0.1424 -0.0559
C10 0.1292 -0.1671 0.0545
N11 -0.0210 0.0030 0.0402
C12 -0.0421 0.0258 -0.0063
C13 0.0847 -0.0439 -0.0195
C14 -0.0434 -0.0192 -0.0160
C15 0.0046 -0.0662 -0.0656
H16 -0.0046 0.0064 0.0057
H17 0.0167 0.0152 -0.0232
H18 -0.0190 -0.0077 -0.0052
H19 0.0002 0.0045 0.0059
H20 0.0070 0.0200 -0.0181
H21 0.0124 -0.0025 -0.0058
H22 0.0027 0.0292 -0.0335
H23 0.0167 -0.0009 -0.0153
H24 0.0067 0.0249 -0.0369
H25 0.0257 0.0069 0.0027
H26 -0.0041 0.0421 0.0441

Work:
O1 0.0005
C2 0.0031
O3 0.0026
C4 0.0008
C5 0.0053
C6 0.0047
C7 0.0009
C8 0.0076
C9 0.0108
C10 0.0203
N11 0.0029
C12 0.0017
C13 0.0054
C14 0.0008
C15 0.0060
H16 0.0004
H17 0.0022
H18 -0.0004
H19 0.0006
H20 0.0019
H21 0.0001
H22 0.0014
H23 0.0002
H24 0.0025
H25 0.0008
H26 0.0011

Sum of the work: 0.0842 hartree. Energy above the relaxed shape: 0.0816 hartree

**C[S@@](=O)[C@H]1C(=O)N[C@@H]1S(C)(=O)=O**

Positions:
C1 -4.253 -2.753 3.309
S2 -3.790 0.199 1.436
O3 -2.825 2.109 3.090
C4 -0.690 -1.101 0.029
C5 -1.069 -3.059 -2.225
O6 -1.748 -5.140 -2.172
N7 -0.004 -1.498 -3.766
C8 0.246 0.688 -1.960
S9 3.654 1.378 -1.691
C10 3.265 4.010 0.648
O11 4.376 2.348 -3.901
O12 4.841 -0.468 -0.252
H13 -4.372 -4.243 2.039
H14 -5.895 -2.361 4.525
H15 -2.599 -2.939 4.506
H16 0.477 -1.631 1.547
H17 0.500 -1.470 -5.760
H18 -0.741 2.360 -2.486
H19 2.296 3.220 2.170
H20 5.234 4.407 1.292
H21 2.453 5.610 -0.312

Displacements:
C1 -0.067 -0.108 -0.004
S2 -0.203 0.078 -0.023
O3 -0.100 -0.055 -0.086
C4 0.050 -0.016 -0.026
C5 -0.060 0.003 -0.152
O6 0.062 0.031 0.036
N7 0.011 -0.099 0.031
C8 -0.087 0.035 0.061
S9 0.058 -0.114 -0.090
C10 -0.101 0.024 0.055
O11 -0.086 -0.096 0.082
O12 -0.012 0.134 0.178
H13 -0.015 0.012 0.002
H14 0.045 -0.030 0.193
H15 0.027 -0.040 -0.123
H16 -0.118 -0.040 0.010
H17 0.016 0.105 -0.134
H18 -0.014 -0.013 -0.055
H19 0.041 -0.140 -0.037
H20 -0.059 -0.019 0.137
H21 -0.038 0.007 0.008

Forces:
C1 0.0006 0.0530 0.0214
S2 0.0220 -0.0691 -0.0281
O3 0.0094 0.0455 0.0369
C4 -0.0725 0.0083 -0.0151
C5 0.0138 0.0262 0.0848
O6 -0.0307 -0.0741 -0.0148
N7 0.0405 0.0776 -0.1038
C8 0.0473 -0.0438 -0.0228
S9 -0.1151 0.0399 0.1710
C10 0.0498 -0.0150 -0.0408
O11 0.0610 0.0481 -0.1558
O12 0.0330 -0.0567 0.0106
H13 -0.0096 -0.0297 -0.0216
H14 0.0031 -0.0088 -0.0089
H15 0.0028 0.0006 0.0005
H16 0.0159 -0.0048 0.0175
H17 -0.0175 -0.0085 0.0498
H18 -0.0091 0.0130 -0.0008
H19 -0.0240 -0.0065 0.0237
H20 -0.0146 0.0001 -0.0075
H21 -0.0060 0.0046 0.0036

Work:
C1 0.0029
S2 0.0046
O3 0.0033
C4 0.0017
C5 0.0068
O6 0.0024
N7 0.0052
C8 0.0035
S9 0.0133
C10 0.0038
O11 0.0113
O12 0.0031
H13 0.0001
H14 0.0007
H15 0.0000
H16 0.0008
H17 0.0039
H18 0.0000
H19 0.0005
H20 0.0001
H21 -0.0001

Sum of the work: 0.0678 hartree. Energy above the relaxed shape: 0.0677 hartree